**Conformers, calculated (isolated molecules, atoms numbered as in the SMILES, hydrogens last, ±0.4 kJ/mol)**

**C=CC[C@H]1N[C@H]1c1ccco1**

conformer: shape | relative energy (kJ/mol)
1: C1-C2-C3-C4 -119°; C2-C3-C4-N5 -152°; N5-C6-C7-C8 -10° | 0.0
2: C1-C2-C3-C4 121°; C2-C3-C4-N5 77°; N5-C6-C7-C8 -8° | 0.7
3: C1-C2-C3-C4 109°; C2-C3-C4-N5 -155°; N5-C6-C7-C8 -3° | 1.2
4: C1-C2-C3-C4 -114°; C2-C3-C4-N5 83°; N5-C6-C7-C8 -8° | 3.9
5: C1-C2-C3-C4 112°; C2-C3-C4-N5 -158°; N5-C6-C7-C8 -6° | 7.6

**C=CC[C@H]1N[C@@H]1c1ccco1**

1: C1-C2-C3-C4 120°; C2-C3-C4-N5 79°; N5-C6-C7-C8 142° | 0.0
2: C1-C2-C3-C4 -119°; C2-C3-C4-N5 -154°; N5-C6-C7-C8 142° | 1.1
3: C1-C2-C3-C4 -120°; C2-C3-C4-N5 -39°; N5-C6-C7-C8 143° | 1.4
4: C1-C2-C3-C4 -113°; C2-C3-C4-N5 85°; N5-C6-C7-C8 143° | 3.0
5: C1-C2-C3-C4 6°; C2-C3-C4-N5 -155°; N5-C6-C7-C8 -81° | 5.4

**C=CC[C@H]1N[C@H]1c1ccncc1**

1: C1-C2-C3-C4 112°; C2-C3-C4-N5 -158°; N5-C6-C7-C8 177° | 0.0
2: C1-C2-C3-C4 119°; C2-C3-C4-N5 79°; N5-C6-C7-C8 -3° | 0.1
3: C1-C2-C3-C4 -118°; C2-C3-C4-N5 83°; N5-C6-C7-C8 -3° | 3.0
4: C1-C2-C3-C4 -8°; C2-C3-C4-N5 83°; N5-C6-C7-C8 176° | 3.4
5: C1-C2-C3-C4 -132°; C2-C3-C4-N5 -31°; N5-C6-C7-C8 157° | 11.1

**C=CC[C@H]1N[C@@H]1c1ccncc1**

1: C1-C2-C3-C4 101°; C2-C3-C4-N5 -46°; N5-C6-C7-C8 -15° | 0.0
2: C1-C2-C3-C4 7°; C2-C3-C4-N5 -157°; N5-C6-C7-C8 170° | 0.6
3: C1-C2-C3-C4 -6°; C2-C3-C4-N5 76°; N5-C6-C7-C8 167° | 1.1
4: C1-C2-C3-C4 -119°; C2-C3-C4-N5 -160°; N5-C6-C7-C8 167° | 2.0
5: C1-C2-C3-C4 120°; C2-C3-C4-N5 -159°; N5-C6-C7-C8 -12° | 2.6